**Computed bond strengths of NC(O)n1nnc(O)n1 (gas phase, 298.15 K, machine-learned potential, ±0.5 kcal/mol)**

{"bond": "C-N", "radicals_formed": "[NH2] (amino radical) + O[CH]n1nnc(O)n1", "bond_dissociation_enthalpy_kcal_per_mol": 84.0}
{"bond": "C-O", "radicals_formed": "N[CH]n1nnc(O)n1 + [OH] (hydroxyl radical)", "bond_dissociation_enthalpy_kcal_per_mol": 88.6}
{"bond": "C-N", "radicals_formed": "N[CH]O + OC1=N[N]N=N1", "bond_dissociation_enthalpy_kcal_per_mol": 91.0}
{"bond": "C-O", "radicals_formed": "NC(O)n1n[c]nn1 + [OH] (hydroxyl radical)", "bond_dissociation_enthalpy_kcal_per_mol": 121.6}
{"bond": "N-H", "radicals_formed": "[NH]C(O)n1nnc(O)n1 + [H] (hydrogen atom)", "bond_dissociation_enthalpy_kcal_per_mol": 105.8}
{"bond": "C-H", "radicals_formed": "N[C](O)n1nnc(O)n1 + [H] (hydrogen atom)", "bond_dissociation_enthalpy_kcal_per_mol": 87.6}
{"bond": "O-H", "radicals_formed": "NC([O])n1nnc(O)n1 + [H] (hydrogen atom)", "bond_dissociation_enthalpy_kcal_per_mol": 107.4}
{"bond": "O-H", "radicals_formed": "NC(O)n1nnc([O])n1 + [H] (hydrogen atom)", "bond_dissociation_enthalpy_kcal_per_mol": 92.8}